Bonds broken and formed (calculated, gas phase, 298.15 K, bond dissociation enthalpies in kJ/mol, from a machine-learned potential, ±1.8 kJ/mol)

C=CCCC=C + C → C=CCC + C=CC
Broken: C-C in C=CCCC=C 251.4, C-H in C 438.0
Formed: C-C in C=CCC 313.6, C-H in C=CC 365.6
ΔH = 689.4 - 679.2 = 10.2 kJ/mol

C=CCCC=O + F → C=CCCF + C=O
Broken: C-C in C=CCCC=O 351.1, F-H in F 570.3
Formed: C-F in C=CCCF 473.1, C-H in C=O 368.5
ΔH = 921.4 - 841.6 = 79.8 kJ/mol

C=CCCCC + S → CCCCC=CS + [H][H]
Broken: C-H in C=CCCCC 464.8, S-H in S 380.5
Formed: C-S in CCCCC=CS 364.0, H-H in [H][H] 435.4
ΔH = 845.3 - 799.4 = 45.9 kJ/mol